**Conformers, calculated (gas phase, atoms numbered as in the SMILES, hydrogens last, ±0.4 kJ/mol)**

Cc1n[nH]nc1[C@@H](N[C@@H]1CC[C@H](S)[C@@H]([N+](=O)[O-])C1)C(N)=O

conformer: shape, ΔE (kJ/mol)
- 1: N5-C6-C7-N8 -20°; C6-C7-N8-C9 -78°; C7-N8-C9-C10 -81°; C11-C12-S13-H34 168°; C12-C14-N15-O16 35°; N8 on C9 axial; S13 on C12 equatorial; N15 on C14 equatorial, 0.0
- 2: N5-C6-C7-N8 97°; C6-C7-N8-C9 -60°; C7-N8-C9-C10 -66°; C11-C12-S13-H34 -51°; C12-C14-N15-O16 -138°; N8 on C9 axial; S13 on C12 equatorial; N15 on C14 equatorial, 8.6
- 3: N5-C6-C7-N8 95°; C6-C7-N8-C9 -65°; C7-N8-C9-C10 -73°; C11-C12-S13-H34 163°; C12-C14-N15-O16 174°; N8 on C9 equatorial; S13 on C12 axial; N15 on C14 axial, 14.4
- 4: N5-C6-C7-N8 125°; C6-C7-N8-C9 -152°; C7-N8-C9-C10 -72°; C11-C12-S13-H34 -48°; C12-C14-N15-O16 46°; N8 on C9 axial; S13 on C12 equatorial; N15 on C14 equatorial, 15.8
- 5: N5-C6-C7-N8 -120°; C6-C7-N8-C9 81°; C7-N8-C9-C10 -78°; C11-C12-S13-H34 69°; C12-C14-N15-O16 55°; N8 on C9 axial; S13 on C12 equatorial; N15 on C14 equatorial; hydrogen bond N20-H···N5 1.99 Å, 18.8

Cc1n[nH]nc1CC[C@@H](C=O)[C@H]1C[C@@H](C=O)C1

- 1: N5-C6-C7-C8 50°; C6-C7-C8-C9 60°; C7-C8-C9-C10 -76°; C8-C9-C10-O11 131°; C8-C9-C12-C13 58°, 0.0
- 2: N5-C6-C7-C8 -107°; C6-C7-C8-C9 57°; C7-C8-C9-C10 -77°; C8-C9-C10-O11 137°; C8-C9-C12-C13 59°, 1.1
- 3: N5-C6-C7-C8 -107°; C6-C7-C8-C9 56°; C7-C8-C9-C10 63°; C8-C9-C10-O11 111°; C8-C9-C12-C13 66°, 2.4
- 4: N5-C6-C7-C8 41°; C6-C7-C8-C9 59°; C7-C8-C9-C10 68°; C8-C9-C10-O11 116°; C8-C9-C12-C13 66°, 4.9
- 5: N5-C6-C7-C8 -55°; C6-C7-C8-C9 -81°; C7-C8-C9-C10 -69°; C8-C9-C10-O11 -2°; C8-C9-C12-C13 63°, 5.1

Cc1n[nH]nc1CSc1ncn[nH]1

- 1: N5-C6-C7-S8 -101°; C6-C7-S8-C9 76°; C7-S8-C9-N10 164°; hydrogen bond N13-H···N5 2.06 Å, 0.0
- 2: N5-C6-C7-S8 88°; C6-C7-S8-C9 74°; C7-S8-C9-N10 64°, 4.7
- 3: N5-C6-C7-S8 62°; C6-C7-S8-C9 71°; C7-S8-C9-N10 21°, 4.8